# Bonds broken and formed (computed, isolated molecules, 298.15 K, bond dissociation enthalpies in kJ/mol, machine-learned potential, ±3 kJ/mol)

CN(CCO)C(=O)Cc1ccccc1 + N -> NCCO + CNC(=O)Cc1ccccc1
Broken: C-N in CN(CCO)C(=O)Cc1ccccc1 385.9, N-H in N 448.6
Formed: C-N in NCCO 368.7, N-H in CNC(=O)Cc1ccccc1 450.9
ΔH = 834.5 - 819.6 = 14.9 kJ/mol